## Dissociation curves, computed (isolated molecules, molecules kept rigid in the shapes that they have in contact, zero with the same shapes far apart, machine-learned potential, ±0.4 kJ/mol)

### C=CCSSC and COC (dimethyl ether), S···C

distance (Å)	interaction energy (kJ/mol)
3.49	-13.2
3.69	-19.3
3.89	-20.7
4.09	-19.8
4.29	-17.9
4.59	-14.5
4.89	-11.4
5.39	-7.4
5.89	-4.8
6.89	-2.1
7.89	-1.1
9.89	-0.4

### [C-]#[N+]CSC and Clc1ccccc1 (chlorobenzene), H···Cl

distance (Å)	interaction energy (kJ/mol)
2.46	-11.5
2.66	-20.5
2.86	-22.6
3.06	-21.5
3.26	-19.1
3.56	-15.1
3.86	-11.6
4.36	-7.5
4.86	-4.9
5.86	-2.3
6.86	-1.2
8.86	-0.4